## Conformers of C#CN1CC[C@@H](C=C)CC1=O (calculated, isolated molecules, atoms numbered as in the SMILES, hydrogens last, ±0.4 kJ/mol)

conformer: shape; relative energy (kJ/mol)
- 1: C5-C6-C7-C8 118°; 0.0
- 2: C5-C6-C7-C8 -121°; 0.5
- 3: C5-C6-C7-C8 122°; 1.6
- 4: C5-C6-C7-C8 -112°; 4.1
- 5: C5-C6-C7-C8 -21°; 8.0